Calculated geometry (gas phase, Å, at the energy minimum):

30
C15H11N3O
H -1.498 -4.016 4.569
C 1.317 2.363 -2.885
C -2.051 3.470 -1.755
H -0.599 -0.130 0.514
C 0.729 0.506 -0.850
C 0.673 -3.464 2.046
H 2.625 -0.343 -1.293
N -1.374 1.561 -0.462
C 2.201 1.372 -2.554
C 0.272 -2.161 1.763
H 1.472 -3.903 1.466
C -0.884 3.449 -2.472
C -0.741 -1.603 2.541
C -2.250 2.498 -0.753
C -0.214 1.533 -1.171
H -1.063 -0.580 2.391
C 0.980 -1.440 0.658
O 2.056 -1.832 0.241
H -0.691 4.177 -3.249
N -1.361 -2.252 3.529
N 0.324 -0.351 0.171
C 0.086 2.460 -2.194
H 0.307 -5.166 3.312
H 1.542 3.075 -3.668
H -3.164 2.498 -0.173
C 0.034 -4.152 3.063
H -2.814 4.211 -1.941
C -0.976 -3.507 3.770
C 1.919 0.433 -1.536
H 3.142 1.293 -3.079
SMILES: O=C(Nc1cccc2cccnc12)c1cccnc1